Enthalpies of homolysis (computed, isolated molecules, 298.15 K, some bonds left out, ±0.02 eV):

Nc1cccc2cc[nH]c12:

bond	radicals formed	enthalpy of homolysis (eV)
C-H	Nc1cccc2[c]c[nH]c12 + [H] (hydrogen atom)	5.192
C-H	Nc1cccc2c[c][nH]c12 + [H] (hydrogen atom)	5.155
C-H	Nc1cc[c]c2cc[nH]c12 + [H] (hydrogen atom)	4.934
C-H	Nc1[c]ccc2cc[nH]c12 + [H] (hydrogen atom)	4.922
C-H	Nc1c[c]cc2cc[nH]c12 + [H] (hydrogen atom)	4.891
C-N	[NH2] (amino radical) + [c]1cccc2cc[nH]c12	4.492
N-H	Nc1cccc2c1[N]C=C2 + [H] (hydrogen atom)	3.733
N-H	[NH]c1cccc2cc[nH]c12 + [H] (hydrogen atom)	3.643

N#CC(Cl)CC1CC1:

bond	radicals formed	enthalpy of homolysis (eV)
C-C	[C]#N + Cl[CH]CC1CC1	4.906
C-H	N#CC(Cl)CC1[CH]C1 + [H] (hydrogen atom)	4.718
C-H	N#CC(Cl)C[C]1CC1 + [H] (hydrogen atom)	4.626
C-C	[CH2]C(Cl)C#N + [CH]1CC1	4.347
C-H	N#CC(Cl)[CH]C1CC1 + [H] (hydrogen atom)	4.179
C-H	N#C[C](Cl)CC1CC1 + [H] (hydrogen atom)	3.849
C-C	N#C[CH]Cl + [CH2]C1CC1	3.438
C-Cl	N#C[CH]CC1CC1 + [Cl] (chlorine atom)	3.131

COC(=CCC(C)=O)C1CC1:

bond	radicals formed	enthalpy of homolysis (eV)
C-C	CO[C]=CCC(C)=O + [CH]1CC1	4.800
C-H	COC(=CCC(C)=O)C1[CH]C1 + [H] (hydrogen atom)	4.772
C-H	COC(=[C]CC(C)=O)C1CC1 + [H] (hydrogen atom)	4.764
C-H	[CH2]OC(=CCC(C)=O)C1CC1 + [H] (hydrogen atom)	4.285
C-O	C[O] (methoxy radical) + CC(=O)CC=[C]C1CC1	4.278
C-H	COC(=CCC(C)=O)[C]1CC1 + [H] (hydrogen atom)	4.216
C-C	[CH]=C(OC)C1CC1 + [CH2]C(C)=O	4.172
C-H	[CH2]C(=O)CC=C(OC)C1CC1 + [H] (hydrogen atom)	4.168
C-C	COC(=CC[C]=O)C1CC1 + [CH3] (methyl radical)	3.672
C-H	COC(=C[CH]C(C)=O)C1CC1 + [H] (hydrogen atom)	3.449
C-C	[CH2]C=C(OC)C1CC1 + C[C]=O (acetyl radical)	2.962
C-O	[CH3] (methyl radical) + CC(=O)CC=C([O])C1CC1	2.413

C=CC=C(C)O:

bond	radicals formed	enthalpy of homolysis (eV)
C-C	[CH]=C (vinyl radical) + [CH]=C(C)O	5.085
C-H	[CH]=CC=C(C)O + [H] (hydrogen atom)	4.855
C-O	C=CC=[C]C + [OH] (hydroxyl radical)	4.752
C-H	C=C[C]=C(C)O + [H] (hydrogen atom)	4.560
C-C	C=CC=[C]O + [CH3] (methyl radical)	4.478
C-H	C=[C]C=C(C)O + [H] (hydrogen atom)	4.304
C-H	[CH2]C(O)=CC=C + [H] (hydrogen atom)	3.618

C=C(C=CB(O)O)OC:

bond	radicals formed	enthalpy of homolysis (eV)
B-O	C=C(C=C[B]O)OC + [OH] (hydroxyl radical)	6.480
C-B	[CH]=CC(=C)OC + O[B]O	5.109
O-H	C=C(C=CB([O])O)OC + [H] (hydrogen atom)	4.993
C-C	C=[C]OC + [CH]=CB(O)O	4.952
C-H	[CH]=C(C=CB(O)O)OC + [H] (hydrogen atom)	4.927
C-H	C=C(C=[C]B(O)O)OC + [H] (hydrogen atom)	4.597
C-H	C=C([C]=CB(O)O)OC + [H] (hydrogen atom)	4.507
C-H	[CH2]OC(=C)C=CB(O)O + [H] (hydrogen atom)	4.264
C-O	C=[C]C=CB(O)O + C[O] (methoxy radical)	3.900
C-O	C=C([O])C=CB(O)O + [CH3] (methyl radical)	2.826

N#CC1CCN(N)C1:

bond	radicals formed	enthalpy of homolysis (eV)
C-C	[C]#N + NN1C[CH]CC1	5.120
C-H	N#CC1[CH]CN(N)C1 + [H] (hydrogen atom)	4.293
C-H	N#CC1[CH]N(N)CC1 + [H] (hydrogen atom)	3.990
C-H	N#CC1C[CH]N(N)C1 + [H] (hydrogen atom)	3.981
C-H	N#C[C]1CCN(N)C1 + [H] (hydrogen atom)	3.874
N-H	N#CC1CCN([NH])C1 + [H] (hydrogen atom)	3.551
N-N	N#CC1CC[N]C1 + [NH2] (amino radical)	2.638

CN(C=CC=O)CS(C)=O:

bond	radicals formed	enthalpy of homolysis (eV)
C-H	CN(C=[C]C=O)CS(C)=O + [H] (hydrogen atom)	4.920
C-H	CN([C]=CC=O)CS(C)=O + [H] (hydrogen atom)	4.619
C-C	[CH]=CN(C)CS(C)=O + [CH]=O (formyl radical)	4.478
C-H	[CH2]S(=O)CN(C)C=CC=O + [H] (hydrogen atom)	4.379
C-N	C[N]CS(C)=O + [CH]=CC=O	4.328
C-H	[CH2]N(C=CC=O)CS(C)=O + [H] (hydrogen atom)	4.064
C-H	CN([CH]S(C)=O)C=CC=O + [H] (hydrogen atom)	3.956
C-H	CN(C=C[C]=O)CS(C)=O + [H] (hydrogen atom)	3.893
C-N	C[N]C=CC=O + [CH2]S(C)=O	3.150
C-N	[CH3] (methyl radical) + CS(=O)C[N]C=CC=O	3.067
C-S	CN(C=CC=O)C[S]=O + [CH3] (methyl radical)	2.415
C-S	[CH2]N(C)C=CC=O + C[S]=O	1.912

CCC1CC(=O)N(N)C1:

bond	radicals formed	enthalpy of homolysis (eV)
C-H	[CH2]CC1CC(=O)N(N)C1 + [H] (hydrogen atom)	4.416
C-H	C[CH]C1CC(=O)N(N)C1 + [H] (hydrogen atom)	4.296
C-H	CC[C]1CC(=O)N(N)C1 + [H] (hydrogen atom)	4.206
C-H	CCC1[CH]C(=O)N(N)C1 + [H] (hydrogen atom)	4.125
C-H	CCC1[CH]N(N)C(=O)C1 + [H] (hydrogen atom)	4.058
C-C	[CH3] (methyl radical) + [CH2]C1CC(=O)N(N)C1	3.898
C-C	[CH2]C (ethyl radical) + NN1C[CH]CC1=O	3.800
N-H	CCC1CC(=O)N([NH])C1 + [H] (hydrogen atom)	3.564
N-N	CCC1C[N]C(=O)C1 + [NH2] (amino radical)	3.293